Reaction energies (computed, gas phase, 298.15 K, ±2 to 6 kJ/mol):

reaction: type, heat of reaction (kJ/mol), Gibbs energy of reaction (kJ/mol)
O=S(=O)(CCOc1cnn(C=Nc2ccccn2)n1)C1CCOC1 + ClCl → O=S(=O)(CCOc1cnn(C=Nc2ccccn2)n1)C1CCOC1Cl + Cl: chlorination of a saturated carbon, -130, -127
O=S(=O)(CCOc1cnn(C=Nc2ccccn2)n1)C1CCOC1 + ClCl → O=S(=O)(CCOc1cnn(C=Nc2ccccn2)n1)C1(Cl)CCOC1 + Cl: chlorination of a saturated carbon, -113, -110
O=S(=O)(CCOc1cnn(C=Nc2ccccn2)n1)C1CCOC1 + O[N+](=O)[O-] → O=[N+]([O-])c1ccnc(N=Cn2ncc(OCCS(=O)(=O)C3CCOC3)n2)c1 + O: nitration of the aromatic ring with nitric acid, -101, -93
O=S(=O)(CCOc1cnn(C=Nc2ccccn2)n1)C1CCOC1 + C → CCOc1cnn(C=Nc2ccccn2)n1 + CS(=O)(=O)C1CCOC1: exchange of groups with methane, 8, -12
FC(F)(F)Oc1cc2ccccc2nn1 + ClCl → FC(F)(F)Oc1cc2c(Cl)cccc2nn1 + Cl: chlorination of the aromatic ring, -119, -117
FC(F)(F)Oc1cc2ccccc2nn1 + O[N+](=O)[O-] → O=[N+]([O-])c1cccc2cc(OC(F)(F)F)nnc12 + O: nitration of the aromatic ring with nitric acid, -88, -83
FC(F)(F)Oc1cc2ccccc2nn1 + O[N+](=O)[O-] → O=[N+]([O-])c1cccc2nnc(OC(F)(F)F)cc12 + O: nitration of the aromatic ring with nitric acid, -106, -100
FC(F)(F)Oc1cc2ccccc2nn1 + ClCl → FC(F)(F)Oc1cc2cccc(Cl)c2nn1 + Cl: chlorination of the aromatic ring, -109, -107
COc1ccc2nc(OC(C)=O)[nH]c2c1 + O[N+](=O)[O-] → COc1ccc2nc(OC(C)=O)[nH]c2c1[N+](=O)[O-] + O: nitration of the aromatic ring with nitric acid, -109, -102
COc1ccc2nc(OC(C)=O)[nH]c2c1 + ClCl → CC(=O)Oc1nc2ccc(OCCl)cc2[nH]1 + Cl: chlorination of a saturated carbon, -128, -124
COc1ccc2nc(OC(C)=O)[nH]c2c1 + C → CC + COc1ccc2nc(OC=O)[nH]c2c1: exchange of groups with methane, 46, 45
COc1ccc2nc(OC(C)=O)[nH]c2c1 + O[N+](=O)[O-] → COc1cc([N+](=O)[O-])c2nc(OC(C)=O)[nH]c2c1 + O: nitration of the aromatic ring with nitric acid, -109, -103
CC(N)(S)C#N + ClCl → N#CC(N)(S)CCl + Cl: chlorination of a saturated carbon, -113, -111
CC(N)(S)C#N + C → C#N + CC(C)(N)S: exchange of groups with methane, 12, 11
CC(N)(S)C#N + O → CC(N)(S)C(N)=O: addition of water to the C≡N bond, -100, -51